**Electron affinities of radicals, computed (gas phase, 298.15 K, from a machine-learned potential, ±0.4 kcal/mol)**

| radical | anion | electron affinity (kcal/mol) |
| --- | --- | --- |
| CC([NH])=C=O | CC([NH-])=C=O | 22.6 |
| CC([O])=C=O | CC([O-])=C=O | 28.1 |
| CCC(=C=O)CB([O])O | CCC(=C=O)CB([O-])O | 70.4 |